Geometry (calculated, gas phase, Å, at the energy minimum)

31
C13H14N4
H 1.16 -3.64 0.32
C 1.15 -2.24 2.65
C 0.40 -1.19 1.91
H 1.46 -1.87 3.63
H 2.82 -3.35 -0.19
N -0.24 0.07 0.19
C -0.79 3.10 -0.99
C -2.12 1.74 -3.01
N -0.88 0.36 1.33
C -2.54 1.60 -1.70
H -2.65 1.21 -3.80
C -1.87 1.35 1.49
C 0.57 -0.91 0.54
C -1.86 2.26 -0.68
H -3.38 0.97 -1.44
H 2.41 -0.98 -0.51
C 1.98 -2.91 0.35
H -2.24 1.33 2.51
H 2.80 -3.57 2.24
H -0.72 2.66 -4.35
C 2.36 -2.67 1.81
H -0.28 3.63 -0.20
N -2.32 2.18 0.65
H 0.46 3.88 -2.55
C -1.04 2.55 -3.33
H 3.12 -1.89 1.85
H 0.50 -3.10 2.83
H 1.09 -1.82 -1.32
C -0.38 3.23 -2.31
C 1.54 -1.62 -0.34
N -0.52 -0.37 2.40

Structure: C(=N/c1ccccc1)/n1nc2c(n1)CCCC2